**Calculated deprotonation enthalpies (gas phase, 298.15 K, ±0.02 eV)**

O=C(CCl)OO:

ion formed,atom,deprotonation enthalpy (eV)
O=C(CCl)O[O-],O,14.896
O=C([CH-]Cl)OO,C,15.120

CSCC(=N)C(C)=O:

ion formed,atom,deprotonation enthalpy (eV)
[CH2-]C(=O)C(=N)CSC,C,15.354

CCC(C)CC(=O)OC:

ion formed,atom,deprotonation enthalpy (eV)
CCC(C)[CH-]C(=O)OC,C,16.078

NCCOC(F)(F)F:

ion formed,atom,deprotonation enthalpy (eV)
[NH-]CCOC(F)(F)F,N,16.711